# Calculated electron affinities of radicals (isolated molecules, 298.15 K, from a machine-learned potential, ±0.6 kcal/mol)

radical,anion,electron affinity (kcal/mol)
O=C([CH]O)OCC1CCC1,O=C([CH-]O)OCC1CCC1,28.9
COC(=O)[C](N)C(=O)NCOC(C)=O,COC(=O)[C-](N)C(=O)NCOC(C)=O,45.0
COC(=O)C([NH])C(=O)NCOC(C)=O,COC(=O)C([NH-])C(=O)NCOC(C)=O,46.5
CSN1CCC(OC(C)=O)[CH]C1=O,CSN1CCC(OC(C)=O)[CH-]C1=O,49.8
[CH2]C(=O)OC1CCN(SC)C(=O)C1,[CH2-]C(=O)OC1CCN(SC)C(=O)C1,50.8
[CH2]C(=O)OCNC(=O)C(N)C(=O)OC,[CH2-]C(=O)OCNC(=O)C(N)C(=O)OC,52.3
[O]CC(=O)OCC1CCC1,O=C(C[O-])OCC1CCC1,55.0
COC(=O)C(N)C(=O)[N]COC(C)=O,COC(=O)C(N)C(=O)[N-]COC(C)=O,79.5
COC([O])=O,COC(=O)[O-],83.4
FC(F)(F)c1ccc2c(c1)[N]C(Br)=N2,FC(F)(F)c1ccc2nc(Br)[n-]c2c1,91.2